Calculated bond strengths of Cc1cc(CN)oc1C(C)(C)C (gas phase, 298.15 K, ±2 kJ/mol)

| bond | radicals formed | bond dissociation enthalpy (kJ/mol) |
| --- | --- | --- |
| C-H | Cc1[c]c(CN)oc1C(C)(C)C + hydrogen atom, [H] | 499 |
| C-C | methyl radical, [CH3] + CC(C)(C)c1[c]cc(CN)o1 | 448 |
| C-C | Cc1[c]oc(CN)c1 + tert-butyl radical, C[C](C)C | 447 |
| C-C | Cc1c[c]oc1C(C)(C)C + [CH2]N | 436 |
| C-H | [CH2]C(C)(C)c1oc(CN)cc1C + hydrogen atom, [H] | 426 |
| N-H | Cc1cc(C[NH])oc1C(C)(C)C + hydrogen atom, [H] | 424 |
| C-H | [CH2]c1cc(CN)oc1C(C)(C)C + hydrogen atom, [H] | 374 |
| C-H | Cc1cc([CH]N)oc1C(C)(C)C + hydrogen atom, [H] | 337 |
| C-C | C[C](C)c1oc(CN)cc1C + methyl radical, [CH3] | 301 |
| C-N | [CH2]c1cc(C)c(C(C)(C)C)o1 + amino radical, [NH2] | 290 |